## Calculated bonds broken and formed (isolated molecules, 298.15 K, bond dissociation enthalpies in kJ/mol, ±1.9 kJ/mol)

CSCC=NO + C (methane) -> CSC (dimethyl sulfide) + CC=NO
Broken: S-C in CSCC=NO 247, C-H in C (methane) 438
Formed: S-C in CSC (dimethyl sulfide) 304, C-H in CC=NO 367
ΔH = 685 - 671 = 14 kJ/mol

N#CCC(C=O)=NO + OO (hydrogen peroxide) -> O=CC(CO)=NO + N#CO
Broken: C-C in N#CCC(C=O)=NO 439, O-O in OO (hydrogen peroxide) 210
Formed: C-O in O=CC(CO)=NO 336, C-O in N#CO 492
ΔH = 649 - 828 = -179 kJ/mol

NCCC=NO + N (ammonia) -> NO (hydroxylamine) + N=CCCN
Broken: O-N in NCCC=NO 256, N-H in N (ammonia) 449
Formed: O-N in NO (hydroxylamine) 266, N-H in N=CCCN 375
ΔH = 705 - 641 = 64 kJ/mol

O=C(O)C(CF)=NO + Cl (hydrogen chloride) -> O=C(O)C(=NO)C(F)Cl + [H][H] (hydrogen)
Broken: C-H in O=C(O)C(CF)=NO 369, Cl-H in Cl (hydrogen chloride) 431
Formed: C-Cl in O=C(O)C(=NO)C(F)Cl 287, H-H in [H][H] (hydrogen) 435
ΔH = 800 - 722 = 78 kJ/mol